Tautomers (calculated, isolated molecules, 298.15 K, ±0.5 kcal/mol)

{"tautomer_a": "C=C(O)NN1CCCCC1", "tautomer_b": "CC(=O)NN1CCCCC1", "delta_h_a_to_b_kcal_per_mol": -21.2, "delta_g_a_to_b_kcal_per_mol": -22.3, "b_at_equilibrium": ">99"}
{"tautomer_a": "CC(O)=NN1CCCCC1", "tautomer_b": "CC(=O)NN1CCCCC1", "delta_h_a_to_b_kcal_per_mol": -4.4, "delta_g_a_to_b_kcal_per_mol": -5.2, "b_at_equilibrium": ">99"}
{"tautomer_a": "C#CCNC(O)C(=N)C(C)(C)C", "tautomer_b": "C#CCNC(=O)C(N)C(C)(C)C", "delta_h_a_to_b_kcal_per_mol": -20.6, "delta_g_a_to_b_kcal_per_mol": -20.6, "b_at_equilibrium": ">99"}
{"tautomer_a": "C#CCNC(O)=C(N)C(C)(C)C", "tautomer_b": "C#CCNC(=O)C(N)C(C)(C)C", "delta_h_a_to_b_kcal_per_mol": -26.5, "delta_g_a_to_b_kcal_per_mol": -26.4, "b_at_equilibrium": ">99"}
{"tautomer_a": "C#CCN=C(O)C(N)C(C)(C)C", "tautomer_b": "C#CCNC(=O)C(N)C(C)(C)C", "delta_h_a_to_b_kcal_per_mol": -13.0, "delta_g_a_to_b_kcal_per_mol": -13.1, "b_at_equilibrium": ">99"}
{"tautomer_a": "CC(C)(C)CC(N)CC(=N)O", "tautomer_b": "CC(C)(C)CC(N)CC(N)=O", "delta_h_a_to_b_kcal_per_mol": -14.2, "delta_g_a_to_b_kcal_per_mol": -13.9, "b_at_equilibrium": ">99"}
{"tautomer_a": "CC(C)(C)CC(N)C=C(N)O", "tautomer_b": "CC(C)(C)CC(N)CC(N)=O", "delta_h_a_to_b_kcal_per_mol": -20.4, "delta_g_a_to_b_kcal_per_mol": -20.6, "b_at_equilibrium": ">99"}
{"tautomer_a": "CN(CC(F)(F)F)C(O)=CCO", "tautomer_b": "CN(CC(F)(F)F)C(=O)CCO", "delta_h_a_to_b_kcal_per_mol": -21.3, "delta_g_a_to_b_kcal_per_mol": -21.9, "b_at_equilibrium": ">99"}
{"tautomer_a": "[N-]=[N+]=NC(=O)C=C(O)NCc1ccccc1", "tautomer_b": "[N-]=[N+]=NC(=O)CC(=O)NCc1ccccc1", "delta_h_a_to_b_kcal_per_mol": -5.0, "delta_g_a_to_b_kcal_per_mol": -5.7, "b_at_equilibrium": ">99"}
{"tautomer_a": "[N-]=[N+]=NC(=O)CC(O)=NCc1ccccc1", "tautomer_b": "[N-]=[N+]=NC(=O)CC(=O)NCc1ccccc1", "delta_h_a_to_b_kcal_per_mol": -14.3, "delta_g_a_to_b_kcal_per_mol": -14.5, "b_at_equilibrium": ">99"}
{"tautomer_a": "[N-]=[N+]=NC(O)=CC(O)=NCc1ccccc1", "tautomer_b": "[N-]=[N+]=NC(=O)CC(=O)NCc1ccccc1", "delta_h_a_to_b_kcal_per_mol": -19.2, "delta_g_a_to_b_kcal_per_mol": -20.1, "b_at_equilibrium": ">99"}
{"tautomer_a": "[N-]=[N+]=NC(O)=CC(=O)NCc1ccccc1", "tautomer_b": "[N-]=[N+]=NC(=O)CC(=O)NCc1ccccc1", "delta_h_a_to_b_kcal_per_mol": -5.1, "delta_g_a_to_b_kcal_per_mol": -5.7, "b_at_equilibrium": ">99"}
{"tautomer_a": "N=CCC=CC(F)F", "tautomer_b": "NC=CC=CC(F)F", "delta_h_a_to_b_kcal_per_mol": -5.7, "delta_g_a_to_b_kcal_per_mol": -5.5, "b_at_equilibrium": ">99"}